Tautomeric equilibria, computed (gas phase, 298.15 K, from a machine-learned potential, ±0.5 kcal/mol):

tautomer A: tautomer B | ΔH (A to B) (kcal/mol) | ΔG (A to B) (kcal/mol)
C=C(O)NCNC(=O)CC(=N)O: CC(=O)NCNC(=O)CC(N)=O | -39.6 | -40.1
CC(O)=NCN=C(O)CC(N)=O: CC(=O)NCNC(=O)CC(N)=O | -25.3 | -26.2
CC(=O)NCNC(=O)C=C(N)O: CC(=O)NCNC(=O)CC(N)=O | -7.3 | -8.1
CC(=O)NCNC(=O)CC(=N)O: CC(=O)NCNC(=O)CC(N)=O | -13.7 | -13.8
N=C(C(N)=O)C(O)NCCO: NC(=O)C(N)C(=O)NCCO | -24.1 | -24.3
N=C(O)C(=N)C(O)NCCO: NC(=O)C(N)C(=O)NCCO | -39.9 | -39.6
N=C(O)C(N)=C(O)NCCO: NC(=O)C(N)C(=O)NCCO | -25.7 | -25.9
N=C(C(=O)NCCO)C(N)O: NC(=O)C(N)C(=O)NCCO | -24.0 | -23.4
CC(O)=NCC=O: CC(=O)NCC=O | -14.2 | -15.2
C=C(O)NCC=O: CC(=O)NCC=O | -25.0 | -25.8
CC(O)=NC=CO: CC(=O)NCC=O | -16.4 | -17.3
C=C(O)NC=CO: CC(=O)NCC=O | -30.8 | -32.3
CC(=O)N=C1CCC(=NC(C)=O)S1: CC(=O)Nc1ccc(NC(C)=O)s1 | -13.2 | -13.5
C=C(O)N=C1CC=C(N=C(C)O)S1: CC(=O)Nc1ccc(NC(C)=O)s1 | -38.9 | -40.1
C=C(O)N=C1CCC(=NC(C)=O)S1: CC(=O)Nc1ccc(NC(C)=O)s1 | -29.9 | -30.9
CC(O)=Nc1ccc(N=C(C)O)s1: CC(=O)Nc1ccc(NC(C)=O)s1 | -18.8 | -19.8
O=C1CC(O)=NC(=O)N1OC(F)(F)F: O=C1CC(=O)N(OC(F)(F)F)C(=O)N1 | -12.4 | -12.5
O=c1cc(O)n(OC(F)(F)F)c(O)n1: O=C1CC(=O)N(OC(F)(F)F)C(=O)N1 | -29.5 | -30.1
O=c1cc(O)nc(O)n1OC(F)(F)F: O=C1CC(=O)N(OC(F)(F)F)C(=O)N1 | -15.6 | -16.5
O=c1cc(O)n(OC(F)(F)F)c(=O)[nH]1: O=C1CC(=O)N(OC(F)(F)F)C(=O)N1 | -10.1 | -10.6
CC(=O)C1=NCC(=O)C=N1: CC(=O)c1ncc(O)cn1 | -21.3 | -20.6
CC(=O)C1N=CC(=O)C=N1: CC(=O)c1ncc(O)cn1 | -22.0 | -21.8
CC(O)=C1N=CC(=O)C=N1: CC(=O)c1ncc(O)cn1 | -8.6 | -9.2
C=C(O)C1N=CC(=O)C=N1: CC(=O)c1ncc(O)cn1 | -32.4 | -32.9
CCCNC(O)=NCC1CC1: CCCNC(=O)NCC1CC1 | -16.9 | -17.3
CCCN=C(O)NCC1CC1: CCCNC(=O)NCC1CC1 | -17.1 | -17.4
C=C1C=Cc2ccc(N)cc2N1: Cc1ccc2ccc(N)cc2n1 | -15.5 | -16.1
C=C1CC=c2ccc(N)cc2=N1: Cc1ccc2ccc(N)cc2n1 | -40.9 | -41.2
C=C1CC=C2C=CC(=N)C=C2N1: Cc1ccc2ccc(N)cc2n1 | -39.9 | -40.3
Cc1ccc2ccc(=N)cc-2[nH]1: Cc1ccc2ccc(N)cc2n1 | -24.3 | -24.7